Computed reaction enthalpies from bond strengths (isolated molecules, 298.15 K, bond dissociation enthalpies in kJ/mol, from a machine-learned potential, ±2 kJ/mol)

CS(=O)(=O)CC(N=O)c1cccs1 + water (O) -> CS(=O)(=O)CC(O)N=O + thiophene (c1ccsc1): ΔH 35 kJ/mol
  broken: C-C in CS(=O)(=O)CC(N=O)c1cccs1 331, O-H in water (O) 496
  formed: C-O in CS(=O)(=O)CC(O)N=O 299, C-H in thiophene (c1ccsc1) 493